**Geometry (calculated, isolated molecules, Å, at the energy minimum)**

CS[C@@H]1CCC=C[C@H]1C(=O)O, C8H12O2S:

Rotational constants (GHz): 1.439, 0.707, 0.610

23
CS[C@@H]1CCC=C[C@H]1C(=O)O
C 1.189 -1.484 -0.385
H 2.112 -2.016 -0.569
H -1.513 -1.588 1.136
H 2.134 0.319 0.217
H -2.155 1.380 2.139
C -1.243 -0.025 -0.328
H -1.154 1.932 3.487
C -1.185 1.790 2.410
C 0.055 -2.153 -0.170
C 1.268 0.024 -0.383
H -1.039 2.752 1.920
H -0.006 1.727 -0.123
H -2.047 -2.019 -0.475
H -1.245 0.064 -1.416
O 0.863 1.259 -2.434
H -2.137 0.484 0.034
C 0.010 0.681 0.184
C 1.556 0.523 -1.784
H 0.087 -3.236 -0.153
S 0.153 0.659 1.997
C -1.266 -1.492 0.075
O 2.727 0.035 -2.243
H 2.835 0.384 -3.136

CS[C@@H]1CCC=C[C@@H]1NC(C)=O, C9H15NOS:

Rotational constants (GHz): 1.032, 0.680, 0.500

27
CS[C@@H]1CCC=C[C@@H]1NC(C)=O
C -0.779 -0.839 2.744
H -1.562 -1.324 0.791
C -0.277 1.222 -1.958
C 2.441 -1.235 -1.368
H 1.426 -0.990 1.262
C 0.317 0.590 0.351
H -0.907 1.225 3.544
C -1.412 1.374 -2.940
H 3.162 -1.310 -0.555
S 0.848 -1.902 -0.853
H 1.248 1.031 -0.002
C -0.651 -1.494 1.373
H -1.668 2.430 -3.015
C -0.129 1.289 1.608
H 2.780 -1.857 -2.194
H -0.022 -1.249 3.419
H 2.341 -0.209 -1.709
H -2.300 0.817 -2.649
N -0.643 0.845 -0.704
C -0.617 0.650 2.673
C 0.541 -0.909 0.624
H -1.608 0.623 -0.535
O 0.878 1.468 -2.265
H -1.072 1.038 -3.915
H -0.054 2.370 1.609
H -1.744 -1.082 3.192
H -0.537 -2.573 1.473

CS[C@@H]1CCC=C[C@H]1NC(C)=O, C9H15NOS:

Rotational constants (GHz): 1.076, 0.641, 0.467

27
CS[C@@H]1CCC=C[C@H]1NC(C)=O
C 0.854 0.701 3.021
O -1.339 2.254 0.640
H 0.867 1.278 0.179
H -2.598 3.150 -1.670
H 2.076 -2.722 0.170
S 1.441 -0.690 2.035
H -0.079 0.448 3.518
N -0.745 0.824 -1.000
C 0.470 0.393 -0.320
H -2.943 1.470 -2.113
H -0.262 -2.774 0.873
H -0.772 -0.384 1.244
H -3.640 2.178 -0.639
C 1.845 -1.364 -1.449
H 0.703 1.583 2.401
C 1.460 -0.091 -1.339
H 1.876 0.660 -2.000
H -0.779 -2.000 -0.623
C 0.025 -2.044 0.117
C -2.764 2.147 -1.281
C 0.159 -0.665 0.750
C 1.317 -2.461 -0.575
H -0.967 0.430 -1.896
H 1.154 -3.361 -1.170
H 2.591 -1.625 -2.189
C -1.567 1.754 -0.450
H 1.617 0.908 3.767

CS[C@@H]1CCC=C[C@@H]1S(C)(=O)=O, C8H14O2S2:

Rotational constants (GHz): 0.983, 0.693, 0.501

26
CS[C@@H]1CCC=C[C@@H]1S(C)(=O)=O
H -0.435 -1.589 -0.981
H 0.417 -2.777 1.006
C 1.952 0.264 1.468
H -1.330 3.215 -1.327
O 0.899 2.033 -2.490
C -0.016 -1.016 -0.155
H 2.572 0.809 2.169
C -0.852 2.503 -0.657
C 1.665 0.826 0.292
C 0.936 -1.879 0.675
H -2.781 -0.521 -1.124
S -1.438 -0.525 0.881
H -3.716 -0.818 0.363
H 0.703 -1.007 2.637
H 2.297 -1.650 2.332
H -1.574 2.001 -0.022
H -2.758 -2.127 -0.343
H 1.769 -2.187 0.037
C -2.802 -1.053 -0.177
S -0.099 1.328 -1.736
H 1.448 -0.269 -1.521
O -1.136 0.610 -2.425
H -0.082 2.995 -0.070
C 1.477 -1.100 1.870
C 0.805 0.142 -0.731
H 2.079 1.790 0.027

CS[C@@H]1CCC=C[C@H]1S(C)(=O)=O, C8H14O2S2:

Rotational constants (GHz): 1.012, 0.616, 0.478

26
CS[C@@H]1CCC=C[C@H]1S(C)(=O)=O
H 2.732 -1.519 2.637
H 0.940 0.317 -1.568
H -0.320 -1.780 -1.459
S 1.648 -0.885 0.705
H 0.962 -1.553 2.866
H -2.718 -1.879 -1.213
C 0.590 2.964 -1.292
H -2.888 -0.142 -1.289
S -0.839 1.877 -1.435
C 0.182 0.137 0.446
H 1.345 2.704 -2.029
C 1.798 -0.990 2.463
H 1.025 2.925 -0.295
C -0.029 0.292 -1.068
C -0.870 -0.853 -1.626
H 0.489 1.096 0.872
C -2.105 -0.850 0.546
O 1.414 -2.208 0.201
H 1.852 0.012 2.881
H -0.990 -0.716 -2.700
H -1.015 -0.317 2.250
C -1.022 -0.382 1.169
H -2.956 -1.154 1.142
C -2.228 -0.943 -0.942
O 2.768 -0.128 0.216
H 0.236 3.975 -1.479

CS[C@@H]1CCC=C[C@H]1[Si](C)(C)C, C10H20SSi:

Rotational constants (GHz): 1.036, 0.493, 0.425

32
CS[C@@H]1CCC=C[C@H]1[Si](C)(C)C
H 1.925 2.518 1.500
C -0.292 2.896 -2.678
C -1.064 -0.895 2.224
H 0.557 -1.095 -1.420
H -0.190 2.820 0.116
C 2.408 0.629 0.627
H 0.396 -3.720 -0.207
H -1.686 -0.001 2.161
C 1.840 -0.481 0.147
H -2.112 -2.221 -1.412
S 0.632 1.377 -2.395
C 0.477 -0.537 -0.477
H -1.364 2.708 -2.632
H -1.154 0.820 -0.943
H 2.384 -1.416 0.209
C 0.110 -3.290 0.755
H -1.598 -1.625 2.836
H 3.403 0.572 1.049
H -0.039 3.237 -3.679
H -0.232 1.479 1.241
H -0.022 3.673 -1.967
H 2.202 2.563 -0.229
C -0.071 0.862 -0.795
C 0.248 1.845 0.331
H -2.964 -2.520 0.102
Si -0.702 -1.621 0.540
H -0.142 -0.632 2.745
H -0.574 -3.989 1.240
C -2.298 -1.825 -0.413
C 1.746 1.973 0.572
H -2.831 -0.880 -0.522
H 1.007 -3.222 1.372